Electron affinities of radicals, computed (isolated molecules, 298.15 K, machine-learned potential, ±2 kJ/mol):

radical	anion	electron affinity (kJ/mol)
[CH2]S(=O)(=O)c1ccc(C(C)C)cc1	[CH2-]S(=O)(=O)c1ccc(C(C)C)cc1	224
CCc1cccc(C=C[CH]C(C)=O)c1	CCc1cccc(C=C[CH-]C(C)=O)c1	191
[CH2]C(=O)CC=Cc1cccc(CC)c1	[CH2-]C(=O)CC=Cc1cccc(CC)c1	210
[O]C(F)CCc1ccccc1	[O-]C(F)CCc1ccccc1	269
O=[N+]([O-])C1CC([N]S(=O)(=O)c2ncncc2F)CCS1	O=[N+]([O-])C1CC([N-]S(=O)(=O)c2ncncc2F)CCS1	385